Conformers of CO[C@]12CCC[C@H]1[C@@]1([Si](C)(C)C)SCCC[C@H]21, calculated (isolated molecules, atoms numbered as in the SMILES, hydrogens last, machine-learned potential, ±0.4 kJ/mol)

conformer: shape | relative energy (kJ/mol)
- 1: C1-O2-C3-C4 -63°; C7-C8-Si9-C10 -179°; C7 on C8 equatorial; Si9 on C8 axial; C3 on C17 equatorial | 0.00
- 2: C1-O2-C3-C4 -60°; C7-C8-Si9-C10 -51° | 1.83
- 3: C1-O2-C3-C4 58°; C7-C8-Si9-C10 -177°; C7 on C8 equatorial; Si9 on C8 axial; C3 on C17 equatorial | 3.61
- 4: C1-O2-C3-C4 54°; C7-C8-Si9-C10 124°; C7 on C8 equatorial; Si9 on C8 axial; C3 on C17 equatorial | 7.08